A molecule relaxed and distorted, calculated positions (pm). Atoms in the order of the SMILES, hydrogens last

# C/C(=C/[N+](=O)[O-])CN

Relaxed:
16
positions
C -101.2 7.6 -165.0
C -40.2 16.9 -28.8
C -117.8 -0.8 78.3
N -69.7 3.4 215.0
O -152.2 34.0 300.1
O 47.4 -25.0 238.6
C 108.1 43.3 -25.7
N 178.1 -84.8 -35.1
H -93.6 103.7 -216.1
H -205.6 -22.4 -161.7
H -44.8 -65.2 -223.4
H -224.5 -15.2 74.7
H 132.7 101.6 -114.4
H 134.9 102.1 62.2
H 276.2 -68.7 -53.4
H 172.1 -130.9 54.8

209 zJ higher:
16
positions
C -96.0 9.2 -170.6
C -47.9 14.3 -26.0
C -116.3 1.9 87.3
N -70.4 7.6 218.8
O -151.0 37.1 308.2
O 54.0 -26.3 245.4
C 100.9 37.6 -35.0
N 175.7 -85.0 -31.2
H -84.6 101.9 -218.1
H -206.9 -16.3 -166.0
H -48.5 -65.4 -225.0
H -230.0 -14.4 74.0
H 129.8 104.0 -108.1
H 133.7 99.0 63.6
H 279.9 -65.7 -50.1
H 164.5 -131.5 53.3